## Geometry, computed (gas phase, Å, at the energy minimum)

28
C9H17NS
H -2.095 1.998 -0.281
H 3.248 -0.054 0.613
H 0.246 2.605 -0.245
C 1.199 -0.633 -0.044
C -2.110 1.256 -1.079
C 0.225 0.444 -0.614
S 1.889 -0.198 2.577
C -1.411 -1.015 -1.832
H -1.761 1.736 -1.995
C 0.366 -1.114 2.234
C 0.506 1.671 0.249
H -1.139 -0.595 -2.803
C 0.593 -1.711 0.854
H -2.446 -1.352 -1.893
H -0.045 1.615 1.200
H -1.590 -0.363 0.206
H 0.585 0.691 -1.617
N 1.948 1.572 0.425
H 2.305 2.220 1.114
H -3.146 0.953 -1.235
C -1.242 0.045 -0.747
H 0.235 -1.875 3.000
H -0.495 -0.446 2.252
C 2.207 0.198 0.798
H -0.781 -1.886 -1.661
H 1.309 -2.529 0.948
H 1.728 -1.110 -0.868
H -0.327 -2.125 0.443
SMILES: CC(C)[C@H]1CN[C@H]2SCC[C@H]21

28
C9H17NS
H -1.366 2.213 -0.138
H -1.049 -2.313 -1.011
H -2.320 -0.461 -2.322
H -2.816 1.011 -1.487
H -0.868 -2.138 0.735
C -1.653 -0.375 -0.269
C -1.499 -1.883 -0.114
H 2.262 -1.170 -0.461
C -2.665 -0.062 -1.366
H 2.085 1.265 -0.762
H 0.034 -0.034 -1.539
C -0.423 1.875 -0.568
H -2.029 0.033 0.677
H -3.632 -0.514 -1.146
H 3.805 -1.022 1.393
C 1.788 -1.050 0.515
H -2.469 -2.359 0.034
C 2.822 -0.591 1.561
H 0.396 2.584 1.178
H -0.369 2.256 -1.586
S 2.949 1.250 1.470
H 1.365 -2.011 0.805
H 2.493 -0.854 2.564
C -0.318 0.306 -0.559
H 0.351 0.198 1.471
C 1.635 1.323 0.235
N 0.705 2.437 0.223
C 0.788 0.087 0.469
SMILES: CC(C)[C@H]1CN[C@H]2SCC[C@@H]21

15
C4H7NO2S
H 0.569 -2.531 -0.256
C 0.638 0.572 0.933
N 0.405 -0.839 0.842
H 0.472 0.922 1.950
O 1.940 -1.759 -2.221
C 0.813 -1.474 -0.189
S -0.557 1.466 -0.139
H -2.880 1.232 0.009
O -0.414 0.859 -1.485
C -2.060 0.791 0.570
C 1.643 -0.991 -1.336
H -2.123 1.079 1.618
H 1.991 0.048 -1.342
H -2.052 -0.290 0.459
H 1.614 0.914 0.587
SMILES: C[S@](=O)C/N=C\C=O

31
C12H16ClNO
C 2.436 0.020 -1.779
H -0.951 2.550 1.752
H -0.144 -1.076 -1.596
C -1.437 0.637 1.011
H 1.313 -1.157 1.721
C 2.569 -1.319 -1.425
C 0.895 1.502 1.366
H -1.068 1.226 -1.457
H 2.263 -2.780 0.118
H -1.767 -1.689 -1.981
C 2.165 -1.741 -0.163
C 1.500 0.519 0.401
H -2.684 0.599 -1.791
H 2.739 0.353 -2.761
Cl -0.836 -0.448 -3.750
C -0.558 1.856 1.009
C -1.727 0.367 -1.322
H 2.982 -2.028 -2.129
H 0.919 1.089 2.374
H -0.593 2.349 0.041
C 1.631 -0.826 0.741
C -2.396 -0.960 2.449
N -1.962 -0.008 0.056
H -1.918 -1.799 1.947
H -2.444 -1.128 3.520
C 1.906 0.929 -0.871
H 1.811 1.972 -1.151
C -1.110 -0.827 -2.025
H -3.393 -0.830 2.033
H 1.481 2.422 1.374
O -1.624 0.227 2.286
SMILES: CO/C(CCc1ccccc1)=N/CCCl

50
C14H26BrF3N4OS
H -0.435 0.582 2.972
C -0.347 0.107 -1.105
H -3.203 1.135 -0.361
C -0.711 -1.115 -1.977
N -1.476 1.329 0.863
C -1.004 0.052 0.332
C -0.632 2.474 1.154
H -0.272 2.997 0.262
C -2.820 1.736 0.459
H -0.185 -0.427 -3.958
H -2.416 -0.451 -2.870
H 1.145 -1.239 -3.140
N 1.265 0.342 0.690
H 1.596 -3.891 2.154
N 2.149 1.117 -2.875
F 3.033 -2.633 1.556
H 3.132 0.989 -1.109
H -1.939 -1.928 0.338
H -3.522 1.673 1.298
C -2.079 -0.950 0.787
S 0.493 -2.330 0.835
N -2.160 -1.144 -2.176
C 1.195 0.211 -0.791
C 0.191 -0.466 1.196
H -2.421 -2.045 -2.556
F 2.421 -0.031 2.588
H -0.466 -1.986 -1.367
C 2.553 0.240 1.274
H -3.084 -0.637 0.539
H 1.619 -0.762 -1.070
H 2.006 2.655 -0.124
H 3.221 -0.496 0.826
H 2.900 1.686 -3.240
H -2.568 -0.369 2.838
H -1.934 -2.005 2.696
O 1.849 2.584 -1.070
C -0.404 -0.436 2.595
H 1.286 1.473 -3.265
H -1.235 3.172 1.737
C 0.067 -1.243 -3.282
C 1.733 -2.822 2.014
H 1.638 -2.295 2.958
H 0.224 2.199 1.760
H -0.218 -2.180 -3.761
F 3.180 1.454 1.202
H 0.143 -1.042 3.310
H -2.803 2.767 0.106
Br -0.996 1.680 -2.117
C 2.127 1.251 -1.451
C -1.836 -0.987 2.323
SMILES: C[C@H](N)[C@]1(Br)[C@@H]([C@@H](N)O)N(C(F)F)[C@@]2(SCF)CCC[C@]12N(C)C

50
C14H26BrF3N4OS
C 0.662 1.719 -1.772
H 0.245 -3.093 -1.978
C -0.089 -0.879 0.902
H -1.212 3.843 0.103
H 2.268 0.434 -2.478
F -2.655 -0.401 2.543
H 2.699 -1.331 -0.915
C -2.516 -0.359 1.153
O -2.283 2.289 1.970
H 0.833 3.635 -1.078
H -0.249 2.117 2.242
H 0.390 3.529 -2.645
F -2.863 -1.621 0.781
H -1.340 -0.974 -3.023
H -0.966 4.338 1.653
H -1.853 -1.666 -1.483
F 0.659 -2.803 3.756
H -0.627 -2.722 -0.068
S 0.766 -0.442 2.544
H -1.670 0.077 -1.662
C 0.748 -0.469 -0.357
C 2.039 -1.227 -0.060
C -0.007 -1.584 3.675
H -0.090 1.201 -2.363
C -0.833 1.309 0.308
N 0.251 3.120 -1.730
H 0.466 -2.035 -3.369
H 1.940 1.843 -3.487
C -0.953 2.351 1.445
N -1.241 -0.050 0.727
H -1.041 -1.781 3.410
C -1.243 -0.879 -1.940
C 0.579 1.091 -0.368
H -0.343 -2.945 1.648
N -0.692 3.664 0.952
N 0.173 -0.981 -1.621
C 2.006 1.491 -2.456
H 2.799 2.043 -1.957
H 2.597 -0.705 0.709
H 2.016 -2.833 1.419
H 1.773 -2.236 -2.227
Br 2.029 1.919 0.697
C 1.502 -2.584 0.493
H -1.518 1.660 -0.471
C 0.698 -2.149 -2.309
H 0.050 -1.118 4.656
C -0.018 -2.395 0.772
H -2.303 1.641 2.679
H 1.662 -3.403 -0.205
H -3.244 0.356 0.786
SMILES: C[C@H](N)[C@@]1(Br)[C@H]([C@@H](N)O)N(C(F)F)[C@@]2(SCF)CCC[C@]12N(C)C